# Enthalpies of isomers of C2H2BrClO, calculated (isolated molecules, 298.15 K, machine-learned potential, ±1 kJ/mol)

isomer: ΔH relative to the lowest isomer listed (kJ/mol)
O=C(Cl)CBr: 0.0
O=C(Br)CCl: 1.4
Cl[C@H]1O[C@@H]1Br: 128.8